Conformers of CC(=O)OC(=C=O)Cc1ccc([N+](=O)[O-])cc1 (computed, isolated molecules, atoms numbered as in the SMILES, hydrogens last, ±0.004 eV):

{"conformer": "1", "shape": "C1-C2-O4-C5 178°; C2-O4-C5-C6 -1°; O4-C5-C8-C9 -64°; C5-C8-C9-C10 -48°; C11-C12-N13-O14 -180°", "delta_e_ev": 0.000}
{"conformer": "2", "shape": "C1-C2-O4-C5 -175°; C2-O4-C5-C6 -121°; O4-C5-C8-C9 43°; C5-C8-C9-C10 -108°; C11-C12-N13-O14 0°", "delta_e_ev": 0.119}
{"conformer": "3", "shape": "C1-C2-O4-C5 -178°; C2-O4-C5-C6 -121°; O4-C5-C8-C9 44°; C5-C8-C9-C10 -107°; C11-C12-N13-O14 -179°", "delta_e_ev": 0.121}